Computed geometry (gas phase, Å, at the energy minimum)

43
C16H22FN3O
H -1.612 -4.777 -0.683
H -1.359 -2.495 -0.133
C -1.503 6.051 0.560
H -1.092 4.471 -2.480
C -0.200 1.280 -0.161
H 1.067 -2.428 -0.993
N 0.030 2.818 1.528
C -1.185 5.989 -0.929
C 1.892 -2.826 0.964
C -0.590 -4.396 -0.704
N 0.169 1.577 1.082
C -0.562 5.136 1.333
H -1.773 6.719 -1.485
H -2.538 5.740 0.720
O -0.363 -0.507 -1.722
H -1.014 1.899 -2.038
C -0.734 2.213 -1.041
H 0.731 -0.547 1.218
H 0.257 -6.305 -1.095
C 1.837 -5.142 -0.209
H 1.700 -2.446 1.970
C -0.474 3.762 0.727
H -0.133 6.240 -1.083
H 1.518 -4.745 1.862
H 2.797 -2.329 0.610
C -0.541 -3.154 0.160
H 0.045 -5.970 0.608
H 2.174 -4.605 -1.101
H -1.414 7.070 0.934
C -0.880 3.509 -0.593
C -1.466 4.590 -1.463
C 0.760 -2.360 0.052
H 2.420 -6.064 -0.171
H 0.443 5.566 1.338
C 2.129 -4.335 1.056
H -0.403 -4.063 -1.728
C -0.022 -0.145 -0.603
N 0.531 -0.952 0.317
F -0.767 -3.491 1.500
C 0.364 -5.527 -0.337
H -0.859 5.032 2.375
H -2.548 4.434 -1.511
H 3.168 -4.486 1.351
SMILES: O=C(N[C@H]1CCCCC[C@H]1F)c1cc2c(nn1)CCCC2

43
C16H22FN3O
C 1.003 0.772 -0.300
C 4.397 2.425 -0.292
H -4.508 -3.256 2.346
C -2.246 -1.542 1.749
H -1.482 -0.960 2.263
H -4.758 -2.191 0.290
H 2.762 4.084 -2.943
C -3.576 -3.740 2.037
N 0.262 1.629 -0.999
C 2.353 0.968 -0.039
F -2.324 -2.426 -1.864
C 2.112 2.979 -1.262
H -4.431 -4.785 0.381
H -3.302 -0.917 -0.997
N -0.973 -0.574 -0.135
H 4.500 2.764 0.743
H -3.173 -0.961 1.791
C -1.777 -1.701 0.298
H 4.979 1.506 -0.375
H 1.870 5.020 -1.766
H -4.546 -3.080 -1.200
H 2.892 0.228 0.536
C 0.315 -0.457 0.226
H -2.730 -4.453 0.171
H -2.480 -2.690 3.542
C -2.396 -2.879 2.470
H -1.133 -2.581 0.248
H 5.919 3.818 -0.901
C 2.635 4.251 -1.870
N 0.816 2.734 -1.477
C -4.042 -2.790 -0.278
H 4.380 5.509 -1.835
O 0.911 -1.262 0.929
C 3.963 4.682 -1.262
C -3.665 -4.025 0.539
C 2.945 2.111 -0.536
C -2.899 -1.892 -0.707
C 4.928 3.503 -1.228
H 5.036 3.097 -2.237
H -1.467 -3.437 2.329
H -1.348 0.158 -0.719
H -3.528 -4.686 2.580
H 3.804 5.045 -0.243
SMILES: O=C(N[C@H]1CCCCC[C@@H]1F)c1cc2c(nn1)CCCC2

41
C14H17N7O2S
H 2.474 -2.079 -1.050
H 3.417 -0.684 -2.746
C 1.348 -0.289 -0.754
N 0.067 -1.745 2.926
C 1.677 -0.101 -3.833
C 0.490 1.593 -2.280
C 0.106 0.424 -1.381
C 1.644 1.313 -3.246
N -2.242 1.915 1.669
C 1.107 0.110 1.624
N -0.831 0.895 -0.385
S -0.420 -0.566 5.084
C -3.274 -0.176 2.125
O 1.541 1.245 1.564
C 2.426 -1.099 -2.949
C -0.466 -1.958 4.101
N -3.625 1.736 3.499
H 2.188 -0.066 -4.796
H -0.401 1.880 -2.841
C -1.711 0.058 0.186
H 0.755 2.444 -1.646
H 0.886 -2.089 -1.802
H -4.505 -0.068 3.899
C 0.501 -0.446 2.884
H 2.589 -2.021 -3.509
H -3.429 -1.212 1.863
C -3.846 0.447 3.214
H 0.558 -1.615 0.718
N -2.834 2.452 2.722
O -1.913 -1.100 -0.156
H -0.885 -2.903 4.408
N 0.325 0.328 3.931
H -0.682 1.782 0.075
C 1.771 -1.470 -1.621
H 2.597 1.497 -2.746
N 1.075 -0.758 0.588
H 0.663 -0.455 -4.040
H 2.158 0.435 -0.659
H 1.583 2.044 -4.052
H -0.435 -0.328 -1.956
C -2.450 0.632 1.366
SMILES: O=C(N[C@H]1CCCCC[C@@H]1NC(=O)c1ncsn1)c1ccnnn1

54
C18H31N3O2
H 1.741 2.756 -0.892
H -1.640 1.274 2.344
C -2.664 1.064 2.028
C -3.057 2.061 0.939
C 4.788 2.183 -0.939
H -2.703 1.904 -1.233
H -3.637 -0.190 -0.621
C 2.878 0.883 -1.127
H -3.868 -4.247 0.304
H 5.108 1.910 -1.958
C -4.387 -2.272 0.880
C -2.019 -3.178 0.215
H -1.349 -2.711 0.937
C 2.609 2.392 -1.436
H 5.178 -0.758 0.540
C -4.017 -1.060 1.730
C -3.393 -3.430 0.854
H -3.939 -1.363 2.778
N 1.779 0.259 -0.411
C 4.134 0.986 -0.293
H -1.623 -0.480 -1.991
H 3.850 1.302 0.716
H -3.003 -2.454 -1.576
H -1.288 1.670 -0.216
O 3.763 3.143 -0.998
H 2.040 -0.473 0.228
H -3.243 -3.799 1.872
N -0.302 -0.746 -0.478
H -4.141 2.053 0.793
H -2.760 3.084 1.168
H 5.499 -0.435 -1.172
C 5.302 0.030 -0.201
C -2.362 1.484 -0.288
N 6.395 0.955 0.221
H 7.260 0.716 -0.236
H -1.577 -4.155 0.016
O 0.420 0.573 -2.205
H -1.886 -0.917 1.663
H 2.454 2.542 -2.503
H -3.297 1.112 2.914
H -1.303 -2.804 -1.782
H -5.337 -2.662 1.254
C -2.649 -0.019 -0.183
C -2.737 -0.316 1.340
C 6.012 2.364 -0.074
C 0.606 0.058 -1.116
H -4.591 -1.951 -0.143
C -1.664 -0.883 -0.978
H 6.830 2.893 -0.559
H -0.158 -0.880 0.508
C -2.027 -2.369 -1.092
H -4.847 -0.347 1.678
H 3.070 0.355 -2.065
H 5.751 2.892 0.845
SMILES: O=C(N[C@H]1CCCCC[C@@H]2CCC[C@H]21)N[C@H]1CO[C@H]2CNC[C@H]12

37
C12H22N2O
H 3.219 3.397 2.232
O 1.548 2.147 -2.066
H 1.449 -0.918 0.590
C -0.361 0.259 -1.294
H -3.028 -3.311 -1.101
H -1.939 -1.507 -2.424
H -1.792 -0.167 0.267
H 1.872 4.158 3.202
H 1.519 -0.536 -1.845
H 0.200 -1.645 -2.101
C 0.605 -0.922 -1.391
C -2.415 -2.560 -0.596
H 0.277 3.682 1.354
C 1.422 2.119 2.429
H -0.428 0.682 -2.297
H 0.623 1.968 3.139
H 0.079 1.214 0.545
C 2.167 3.424 2.469
H -0.547 -3.489 -1.163
H -1.298 -4.141 0.267
C 1.220 3.147 1.344
C 1.187 2.112 -0.902
C -1.779 -0.059 -0.820
H -3.457 -1.072 -1.692
C -2.414 -1.300 -1.462
C 0.975 -1.630 -0.092
N 1.799 2.889 0.066
N 0.168 1.322 -0.451
H 1.749 -2.361 -0.338
H -0.751 -1.664 1.226
C -1.073 -3.205 -0.247
H 0.324 -3.017 1.384
C -0.148 -2.365 0.647
H -2.385 0.822 -1.037
H 2.360 3.617 -0.342
H -2.933 -2.327 0.340
H 1.988 1.240 2.160
SMILES: O=C(NC1CCCCCCC1)NC1CC1